Computed heats of reaction (gas phase, 298.15 K, ±2 to 5 kJ/mol)

reaction: heat of reaction (kJ/mol)
CN=Cc1ccc(CC#N)o1 + O (water) -> N#CCc1ccc(C=O)o1 + CN (methylamine): 25.5
N#CCc1ccc(CO)o1 -> N#CCc1ccc(C=O)o1 + [H][H] (hydrogen): 65.6
CC(=NO)c1snnc1O + O=CO (formic acid) -> O=C(O)C(=NO)c1snnc1O + C (methane): -12.3
CC(=O)O (acetic acid) + ON=Cc1snnc1O -> O=C(O)C(=NO)c1snnc1O + C (methane): -1.5
NC12CCCCCC1(COc1nncnc1[N+](=O)[O-])C(F)NCN2 + O (water) -> NC12CCCCCC1(COc1cncnn1)C(F)NCN2 + O[N+](=O)[O-] (nitric acid): 84.5
NC12CCCCCC1(COc1cnc(Cl)nn1)C(F)NCN2 + Cl (hydrogen chloride) -> NC12CCCCCC1(COc1cncnn1)C(F)NCN2 + ClCl (chlorine): 107.4
CC(=O)NCNC(=O)Cc1ccc(F)c([N+](=O)[O-])c1 + O (water) -> CC(=O)NCNC(=O)Cc1ccc(F)cc1 + O[N+](=O)[O-] (nitric acid): 98.3
CC(=O)NCNC=O + CCc1ccc(F)cc1 -> CC(=O)NCNC(=O)Cc1ccc(F)cc1 + C (methane): -41.4
CC(=O)CC=CCF -> CC(=O)C=C=CCF + [H][H] (hydrogen): 157.8
CC(=O)C=CC(O)CF -> CC(=O)C=C=CCF + O (water): 90.5
CC(CCl)C1Oc2[nH]ncc2S1 + Cl (hydrogen chloride) -> CC(C)C1Oc2[nH]ncc2S1 + ClCl (chlorine): 117.1
CC(C)(Cl)C1Oc2[nH]ncc2S1 + Cl (hydrogen chloride) -> CC(C)C1Oc2[nH]ncc2S1 + ClCl (chlorine): 130.6
COC(O)(C#N)c1nc[nH]n1 -> N#CC(=O)c1nc[nH]n1 + CO (methanol): 50.4
CC (ethane) + COC1CCCCN1 -> CCOC1CCCCN1 + C (methane): -28.9
CCOC1CCCC(Cl)N1 + Cl (hydrogen chloride) -> CCOC1CCCCN1 + ClCl (chlorine): 141.9
N#CCC(N)CSCCl + Cl (hydrogen chloride) -> CSCC(N)CC#N + ClCl (chlorine): 111.8
CSCC(N)CC(N)=O -> CSCC(N)CC#N + O (water): 78.2
CC(=O)O (acetic acid) + CC(=O)OCCCO -> CC(=O)OCCCOC(C)=O + O (water): -10.9
CC(=O)OCCCOC(=O)CCl + Cl (hydrogen chloride) -> CC(=O)OCCCOC(C)=O + ClCl (chlorine): 97.8
C=CC1C2CC=CC(C2)C1Cl -> C=CC1=CC2C=CCC1C2 + Cl (hydrogen chloride): 53.7
C=CC1=CC2C=CCC1(Cl)C2 + Cl (hydrogen chloride) -> C=CC1=CC2C=CCC1C2 + ClCl (chlorine): 130.5